Reaction enthalpies from bond strengths (computed, isolated molecules, 298.15 K, bond dissociation enthalpies in kJ/mol, ±2 kJ/mol):

O=CC1=CC1Cl + O (water) → OC1=CC1Cl + C=O (formaldehyde); broken C-C in O=CC1=CC1Cl 383.8, O-H in O (water) 496.4; formed C-O in OC1=CC1Cl 452.5, C-H in C=O (formaldehyde) 368.5; ΔH 880.2 - 821.0 = 59.2 kJ/mol

O=[N+]([O-])C1=CC1CO + BrBr (bromine) → O=[N+]([O-])C1=CC1Br + OCBr; broken C-C in O=[N+]([O-])C1=CC1CO 330.8, Br-Br in BrBr (bromine) 192.5; formed C-Br in O=[N+]([O-])C1=CC1Br 256.7, C-Br in OCBr 287.5; ΔH 523.3 - 544.2 = -20.9 kJ/mol

O=[N+]([O-])C1C=C1CCO + F (hydrogen fluoride) → O=[N+]([O-])C1C=C1CF + CO (methanol); broken C-C in O=[N+]([O-])C1C=C1CCO 329.4, F-H in F (hydrogen fluoride) 570.3; formed C-F in O=[N+]([O-])C1C=C1CF 407.8, C-H in CO (methanol) 401.6; ΔH 899.7 - 809.4 = 90.3 kJ/mol